**Conformers (calculated, isolated molecules, atoms numbered as in the SMILES, hydrogens last, machine-learned potential, ±0.4 kJ/mol)**

CP(C)C[C@@H](O)[C@H](O)[S@](C)=O

conformer: shape | energy above the lowest (kJ/mol)
1: C1-P2-C4-C5 177°; P2-C4-C5-O6 171°; C4-C5-O6-H21 -179°; C4-C5-C7-O8 -73°; C5-C7-O8-H23 -33°; hydrogen bond O6-H···O11 1.91 Å; hydrogen bond O8-H···O6 2.07 Å | 0.00
2: C1-P2-C4-C5 -159°; P2-C4-C5-O6 -177°; C4-C5-O6-H21 -179°; C4-C5-C7-O8 -70°; C5-C7-O8-H23 -33°; hydrogen bond O6-H···O11 1.89 Å; hydrogen bond O8-H···O6 2.10 Å | 3.11
3: C1-P2-C4-C5 85°; P2-C4-C5-O6 -67°; C4-C5-O6-H21 173°; C4-C5-C7-O8 -178°; C5-C7-O8-H23 -89°; hydrogen bond O6-H···O8 2.27 Å; hydrogen bond O8-H···O11 1.93 Å | 5.31
4: C1-P2-C4-C5 -177°; P2-C4-C5-O6 62°; C4-C5-O6-H21 -43°; C4-C5-C7-O8 66°; C5-C7-O8-H23 -97°; hydrogen bond O8-H···O11 1.86 Å | 8.02
5: C1-P2-C4-C5 -173°; P2-C4-C5-O6 63°; C4-C5-O6-H21 -47°; C4-C5-C7-O8 56°; C5-C7-O8-H23 -151°; hydrogen bond O8-H···O11 1.92 Å | 10.07

O=S(=O)(Nc1cn[nH]n1)[C@@H]1CCCCSC1

1: O1-S2-N4-C5 173°; S2-N4-C5-C6 53°; O1-S2-C10-C11 71° | 0.00
2: O1-S2-N4-C5 55°; S2-N4-C5-C6 -51°; O1-S2-C10-C11 -175° | 0.33
3: O1-S2-N4-C5 49°; S2-N4-C5-C6 -55°; O1-S2-C10-C11 -43° | 2.04
4: O1-S2-N4-C5 -174°; S2-N4-C5-C6 -51°; O1-S2-C10-C11 55° | 4.07
5: O1-S2-N4-C5 -56°; S2-N4-C5-C6 51°; O1-S2-C10-C11 -63° | 5.67